Electron affinities of radicals (calculated, gas phase, 298.15 K, ±2 kJ/mol):

radical	anion	electron affinity (kJ/mol)
N[C](Cc1ccccc1)C(=O)OCCl	N[C-](Cc1ccccc1)C(=O)OCCl	161.1
[NH]C(Cc1ccccc1)C(=O)OCCl	[NH-]C(Cc1ccccc1)C(=O)OCCl	162.4
CC1C[C](S(C)(=O)=O)S1	CC1C[C-](S(C)(=O)=O)S1	171.9
C#CC[CH]C(=O)ON=Cc1ccccc1	C#CC[CH-]C(=O)ON=Cc1ccccc1	205.4
[CH2]S(=O)(=O)C1CC(C)S1	[CH2-]S(=O)(=O)C1CC(C)S1	233.2
C#Cc1ccc([S])o1	C#Cc1ccc([S-])o1	233.5
[C]#Cc1ccc(S)o1	[C-]#Cc1ccc(S)o1	303.4
[C]#CCCC(=O)ON=Cc1ccccc1	[C-]#CCCC(=O)ON=Cc1ccccc1	308.5
FC(F)(F)c1nccc([S])n1	FC(F)(F)c1nccc([S-])n1	338.7